Conformers, calculated (isolated molecules, atoms numbered as in the SMILES, hydrogens last, ±0.004 eV)

**Cc1ccc(/C=C/[C@@H]2C[C@@H]2CF)cc1**

{"conformer": "1", "shape": "C4-C5-C6-C7 174°; C6-C7-C8-C9 -21°; C9-C10-C11-F12 -152°", "delta_e_ev": 0.000}
{"conformer": "2", "shape": "C4-C5-C6-C7 4°; C6-C7-C8-C9 -20°; C9-C10-C11-F12 79°", "delta_e_ev": 0.034}
{"conformer": "3", "shape": "C4-C5-C6-C7 13°; C6-C7-C8-C9 -20°; C9-C10-C11-F12 78°", "delta_e_ev": 0.035}

**Cc1ccc(/C=C/[C@@H]2C[C@H]2CF)cc1**

{"conformer": "1", "shape": "C4-C5-C6-C7 -4°; C6-C7-C8-C9 -147°; C9-C10-C11-F12 -82°", "delta_e_ev": 0.000}
{"conformer": "2", "shape": "C4-C5-C6-C7 -11°; C6-C7-C8-C9 -147°; C9-C10-C11-F12 34°", "delta_e_ev": 0.027}
{"conformer": "3", "shape": "C4-C5-C6-C7 -170°; C6-C7-C8-C9 -15°; C9-C10-C11-F12 34°", "delta_e_ev": 0.078}
{"conformer": "4", "shape": "C4-C5-C6-C7 174°; C6-C7-C8-C9 -77°; C9-C10-C11-F12 -81°", "delta_e_ev": 0.133}

**Cc1ccc(/C=C\[C@@H]2C[C@@H]2CF)cc1**

{"conformer": "1", "shape": "C4-C5-C6-C7 -37°; C6-C7-C8-C9 -171°; C9-C10-C11-F12 -152°", "delta_e_ev": 0.000}
{"conformer": "2", "shape": "C4-C5-C6-C7 142°; C6-C7-C8-C9 -171°; C9-C10-C11-F12 -153°", "delta_e_ev": 0.001}
{"conformer": "3", "shape": "C4-C5-C6-C7 -33°; C6-C7-C8-C9 -47°; C9-C10-C11-F12 -151°", "delta_e_ev": 0.022}
{"conformer": "4", "shape": "C4-C5-C6-C7 -35°; C6-C7-C8-C9 -47°; C9-C10-C11-F12 -152°", "delta_e_ev": 0.023}
{"conformer": "5", "shape": "C4-C5-C6-C7 -145°; C6-C7-C8-C9 130°; C9-C10-C11-F12 76°", "delta_e_ev": 0.040}